## Enthalpies of homolysis (computed, isolated molecules, 298.15 K, some bonds left out, ±2 kJ/mol)

### S=C(NBr)Nc1ccc(Cl)cc1

bond: radicals formed | enthalpy of homolysis (kJ/mol)
- C-H: S=C(NBr)Nc1c[c]c(Cl)cc1 + [H] (hydrogen atom) | 479
- C-H: S=C(NBr)Nc1[c]cc(Cl)cc1 + [H] (hydrogen atom) | 453
- C-Cl: S=C(NBr)Nc1cc[c]cc1 + [Cl] (chlorine atom) | 406
- C-N: [NH]C(=S)NBr + Clc1cc[c]cc1 | 403
- N-H: S=C([N]c1ccc(Cl)cc1)NBr + [H] (hydrogen atom) | 381
- N-H: S=C([N]Br)Nc1ccc(Cl)cc1 + [H] (hydrogen atom) | 374
- C-N: S=[C]Nc1ccc(Cl)cc1 + [NH]Br | 325
- Br-N: [NH]C(=S)Nc1ccc(Cl)cc1 + [Br] (bromine atom) | 171

### S=C(NC1CC1)NC1CO1

- C-H: S=C(NC1[CH]C1)NC1CO1 + [H] (hydrogen atom) | 459
- C-H: S=C(NC1CC1)NC1[CH]O1 + [H] (hydrogen atom) | 427
- C-H: S=C(N[C]1CO1)NC1CC1 + [H] (hydrogen atom) | 423
- C-H: S=C(N[C]1CC1)NC1CO1 + [H] (hydrogen atom) | 419
- N-H: S=C([N]C1CO1)NC1CC1 + [H] (hydrogen atom) | 403
- N-H: S=C([N]C1CC1)NC1CO1 + [H] (hydrogen atom) | 394
- C-N: [NH]C(=S)NC1CO1 + [CH]1CC1 | 380
- C-N: [NH]C(=S)NC1CC1 + [CH]1CO1 | 372
- C-N: S=[C]NC1CC1 + [NH]C1CO1 | 368
- C-N: S=[C]NC1CO1 + [NH]C1CC1 | 365

### S=C(NCCl)Nc1cccs1

- C-H: S=C(NCCl)Nc1cc[c]s1 + [H] (hydrogen atom) | 489
- C-H: S=C(NCCl)Nc1[c]ccs1 + [H] (hydrogen atom) | 489
- C-H: S=C(NCCl)Nc1c[c]cs1 + [H] (hydrogen atom) | 484
- N-H: S=C([N]CCl)Nc1cccs1 + [H] (hydrogen atom) | 417
- C-N: [NH]C(=S)NCCl + [c]1cccs1 | 408
- C-H: S=C(N[CH]Cl)Nc1cccs1 + [H] (hydrogen atom) | 406
- C-N: S=[C]Nc1cccs1 + [NH]CCl | 382
- N-H: S=C([N]c1cccs1)NCCl + [H] (hydrogen atom) | 344
- C-N: [NH]C(=S)Nc1cccs1 + [CH2]Cl | 335
- C-Cl: [CH2]NC(=S)Nc1cccs1 + [Cl] (chlorine atom) | 326
- C-N: S=[C]NCCl + [NH]c1cccs1 | 299

### S=C(Nc1ccc(Cl)cc1)Nc1cccs1

- C-H: S=C(Nc1ccc(Cl)cc1)Nc1cc[c]s1 + [H] (hydrogen atom) | 488
- C-H: S=C(Nc1ccc(Cl)cc1)Nc1[c]ccs1 + [H] (hydrogen atom) | 487
- C-H: S=C(Nc1ccc(Cl)cc1)Nc1c[c]cs1 + [H] (hydrogen atom) | 484
- C-H: S=C(Nc1c[c]c(Cl)cc1)Nc1cccs1 + [H] (hydrogen atom) | 479
- C-H: S=C(Nc1[c]cc(Cl)cc1)Nc1cccs1 + [H] (hydrogen atom) | 452
- C-Cl: S=C(Nc1cc[c]cc1)Nc1cccs1 + [Cl] (chlorine atom) | 407
- C-N: [NH]C(=S)Nc1ccc(Cl)cc1 + [c]1cccs1 | 402
- C-N: [NH]C(=S)Nc1cccs1 + Clc1cc[c]cc1 | 393
- N-H: S=C([N]c1ccc(Cl)cc1)Nc1cccs1 + [H] (hydrogen atom) | 373
- N-H: S=C([N]c1cccs1)Nc1ccc(Cl)cc1 + [H] (hydrogen atom) | 341
- C-N: S=[C]Nc1cccs1 + [NH]c1ccc(Cl)cc1 | 320
- C-N: S=[C]Nc1ccc(Cl)cc1 + [NH]c1cccs1 | 283

### [SiH3]NC(=S)NS

- C-N: [NH][SiH3] + S=[C]NS | 430
- N-Si: [SiH3] + [NH]C(=S)NS | 417
- N-H: [SiH3][N]C(=S)NS + [H] (hydrogen atom) | 412
- Si-H: [SiH2]NC(=S)NS + [H] (hydrogen atom) | 384
- N-H: [SiH3]NC(=S)[N]S + [H] (hydrogen atom) | 353
- C-N: [SiH3]N[C]=S + [NH]S | 328
- S-H: [SiH3]NC(=S)N[S] + [H] (hydrogen atom) | 301
- N-S: [NH]C(=S)N[SiH3] + [SH] (sulfanyl radical) | 255

### C#CCNCC(=O)O

- C-H: [C]#CCNCC(=O)O + [H] (hydrogen atom) | 555
- C-C: [C]#C + [CH2]NCC(=O)O | 487
- C-O: C#CCNC[C]=O + [OH] (hydroxyl radical) | 456
- N-H: C#CC[N]CC(=O)O + [H] (hydrogen atom) | 406
- C-C: C#CCN[CH2] + O=[C]O | 359
- C-H: C#C[CH]NCC(=O)O + [H] (hydrogen atom) | 346
- C-H: C#CCN[CH]C(=O)O + [H] (hydrogen atom) | 339
- C-N: C#CC[NH] + [CH2]C(=O)O | 334
- C-N: C#C[CH2] + [NH]CC(=O)O | 296

### C=C(C)NCC(=O)O

- C-H: [CH]=C(C)NCC(=O)O + [H] (hydrogen atom) | 475
- C-O: C=C(C)NC[C]=O + [OH] (hydroxyl radical) | 460
- C-C: C=[C]NCC(=O)O + [CH3] (methyl radical) | 422
- C-N: C=[C]C + [NH]CC(=O)O | 415
- C-H: [CH2]C(=C)NCC(=O)O + [H] (hydrogen atom) | 382
- N-H: C=C(C)[N]CC(=O)O + [H] (hydrogen atom) | 382
- C-C: [CH2]NC(=C)C + O=[C]O | 355
- C-H: C=C(C)N[CH]C(=O)O + [H] (hydrogen atom) | 331
- C-N: C=C(C)[NH] + [CH2]C(=O)O | 290

### C=CCNCC(=O)O

- C-H: [CH]=CCNCC(=O)O + [H] (hydrogen atom) | 465
- C-H: C=[C]CNCC(=O)O + [H] (hydrogen atom) | 454
- C-O: C=CCNC[C]=O + [OH] (hydroxyl radical) | 451
- N-H: C=CC[N]CC(=O)O + [H] (hydrogen atom) | 401
- C-C: [CH]=C (vinyl radical) + [CH2]NCC(=O)O | 388
- C-C: [CH2]NCC=C + O=[C]O | 355
- C-H: C=C[CH]NCC(=O)O + [H] (hydrogen atom) | 333
- C-N: C=CC[NH] + [CH2]C(=O)O | 330
- C-H: C=CCN[CH]C(=O)O + [H] (hydrogen atom) | 330
- C-N: [CH2]C=C (allyl radical) + [NH]CC(=O)O | 284